**Isomers (computed, gas phase, 298.15 K)**

**C11H10N2O3S (±0.7 kcal/mol)**

isomer	enthalpy above the lowest of these (kcal/mol)
CC(=O)c1cc(C(=O)OCN)c2csnc2c1	0.0
CC(=O)c1ccc(S(N)(=O)=O)c2ncccc12	7.9
O=S(=O)(Nc1ccccc1)c1cccc(O)n1	10.3
CC(=O)C(=O)c1ccc(CNc2cscn2)o1	33.5
COc1c(C=O)nc(CO)c2c1S[C@@H](C#N)C2	37.5
COc1onc(C(C)=O)c1Sc1cccnc1	61.3
CS(=O)(=O)c1cccc(/C=C/c2conn2)c1	65.2

**C7H11F3O (±0.2 kcal/mol)**

isomer	enthalpy above the lowest of these (kcal/mol)
C[C@@H]1CCC[C@H](C(F)(F)F)O1	0.0
C[C@@H]1CCC[C@@H](C(F)(F)F)O1	2.3